## Isomers (calculated, isolated molecules, 298.15 K)

### C12H12O2 (±0.2 kcal/mol)

isomer: ΔH relative to the lowest isomer listed (kcal/mol)
C=C/C=C(/CC=C)C(=O)c1ccco1: 1.5
C=C/C=C(\CC=C)C(=O)c1ccco1: 0.0

### C13H15N (±0.2 kcal/mol)

CC#C[C@@H]1CC[C@@H]1c1ccc(N)cc1: 1.3
CC#C[C@@H]1CC[C@H]1c1ccc(N)cc1: 0.0

### C9H15N3O (±0.6 kcal/mol)

CC(C)(NO)c1cccc(NN)c1: 24.9
CN(C)c1n[nH]cc1C[C@@H]1CCO1: 18.1
c1cc(NC[C@@H]2CCCCN2)no1: 7.5
CC(C)(CCCO)c1nccnn1: 0.0

### C5H6BN3O2S (±0.2 kcal/mol)

OB(O)/C=C/c1ncnc(S)n1: 1.3
OB(O)/C=C\c1ncnc(S)n1: 0.0

### C5H9NO5S (±0.2 kcal/mol)

CC(=O)NC/C=C/OS(=O)(=O)O: 4.5
CC(=O)NC/C=C\OS(=O)(=O)O: 0.0

### C11H18F3NO4 (±0.3 kcal/mol)

C[C@@]1(O[C@H]2C[C@H](OC(F)(F)F)CCO2)CNCOC1: 1.6
C[C@@]1(O[C@H]2C[C@@H](OC(F)(F)F)CCO2)CNCOC1: 0.2
C[C@@]1(O[C@@H]2C[C@@H](OC(F)(F)F)CCO2)CNCOC1: 0.0

### C6H10O3 (±0.4 kcal/mol)

OC/C=C(\O)C[C@@H]1CO1: 41.4
O=CC/C(O)=C/CCO: 18.3
C/C=C(\O)COC(C)=O: 0.0

### C10H18N2O2 (±0.2 kcal/mol)

CC(=O)N[C@@H]1CCC(=O)[C@@H](N(C)C)C1: 0.4
CC(=O)N[C@@H]1CCC(=O)[C@H](N(C)C)C1: 0.0